Effects of one substituent, computed (isolated molecules, 298.15 K, from a machine-learned potential, ±0.6 kcal/mol)

**Bond dissociation enthalpy**

| substituent | molecule | product | bond dissociation enthalpy (kcal/mol) |
| --- | --- | --- | --- |
| carbamoyl | NCC(=O)NCC(N)=O | [NH]C(=O)CN + [CH2]C(N)=O | 96.2 |
| cyano | N#CCNC(=O)CN | [CH2]C#N + [NH]C(=O)CN | 87.3 |
| trifluoromethyl | NCC(=O)NCC(F)(F)F | [NH]C(=O)CN + [CH2]C(F)(F)F | 99.0 |
| 4-nitrophenyl | NCC(=O)NCc1ccc([N+](=O)[O-])cc1 | [NH]C(=O)CN + [CH2]c1ccc([N+](=O)[O-])cc1 | 84.8 |
| amino | NCNC(=O)CN | [CH2]N + [NH]C(=O)CN | 93.9 |
| 4-fluorophenyl | NCC(=O)NCc1ccc(F)cc1 | [NH]C(=O)CN + [CH2]c1ccc(F)cc1 | 85.5 |
| H | CNC(=O)CN | [CH3] + [NH]C(=O)CN | 96.1 |
| vinyl | C=CCNC(=O)CN | [CH2]C=C + [NH]C(=O)CN | 82.4 |

| substituent | molecule | product | bond dissociation enthalpy (kcal/mol) |
| --- | --- | --- | --- |
| cyclobutyl | c1ccc(-c2cc(C3CCC3)no2)cc1 | [c]1c(C2CCC2)noc1-c1ccccc1 + [H] | 120.3 |
| methoxycarbonyl | COC(=O)c1cc(-c2ccccc2)on1 | COC(=O)c1[c]c(-c2ccccc2)on1 + [H] | 122.5 |
| methoxy | COc1cc(-c2ccccc2)on1 | COc1[c]c(-c2ccccc2)on1 + [H] | 121.9 |
| cyclopropyl | c1ccc(-c2cc(C3CC3)no2)cc1 | [c]1c(C2CC2)noc1-c1ccccc1 + [H] | 120.3 |
| phenyl | c1ccc(-c2cc(-c3ccccc3)on2)cc1 | [c]1c(-c2ccccc2)noc1-c1ccccc1 + [H] | 120.3 |
| carboxy | O=C(O)c1cc(-c2ccccc2)on1 | O=C(O)c1[c]c(-c2ccccc2)on1 + [H] | 123.0 |
| isopropyl | CC(C)c1cc(-c2ccccc2)on1 | CC(C)c1[c]c(-c2ccccc2)on1 + [H] | 120.4 |
| ethynyl | C#Cc1cc(-c2ccccc2)on1 | C#Cc1[c]c(-c2ccccc2)on1 + [H] | 121.8 |

**Deprotonation enthalpy**

| substituent | molecule | product | deprotonation enthalpy (kcal/mol) |
| --- | --- | --- | --- |
| isopropyl | COC(=O)CS(=O)(=O)NCC(C)C | COC(=O)[CH-]S(=O)(=O)NCC(C)C | 340.7 |
| methylthio | COC(=O)CS(=O)(=O)NCSC | COC(=O)[CH-]S(=O)(=O)NCSC | 337.6 |
| trifluoromethyl | COC(=O)CS(=O)(=O)NCC(F)(F)F | COC(=O)[CH-]S(=O)(=O)NCC(F)(F)F | 333.8 |
| methylsulfonyl | COC(=O)CS(=O)(=O)NCS(C)(=O)=O | COC(=O)[CH-]S(=O)(=O)NCS(C)(=O)=O | 332.6 |
| ethynyl | C#CCNS(=O)(=O)CC(=O)OC | C#CCNS(=O)(=O)[CH-]C(=O)OC | 341.2 |
| carbamoyl | COC(=O)CS(=O)(=O)NCC(N)=O | COC(=O)[CH-]S(=O)(=O)NCC(N)=O | 334.2 |
| hydroxy | COC(=O)CS(=O)(=O)NCO | COC(=O)[CH-]S(=O)(=O)NCO | 338.5 |
| acetamido | COC(=O)CS(=O)(=O)NCNC(C)=O | COC(=O)[CH-]S(=O)(=O)NCNC(C)=O | 335.1 |